## Reaction energies (computed, isolated molecules, 298.15 K, machine-learned potential, ±0.8 kcal/mol)

reaction: heat of reaction (kcal/mol)
N#CCCC=CCc1ccccc1 + [H][H] ⇌ N#CCCCCCc1ccccc1: -28.5
N#CCCC=CCc1ccccc1 + O[N+](=O)[O-] ⇌ N#CCCC=CCc1ccc([N+](=O)[O-])cc1 + O: -30.8
N#CCCC=CCc1ccccc1 + O[N+](=O)[O-] ⇌ N#CCCC=CCc1cccc([N+](=O)[O-])c1 + O: -31.7
N#CCCC=CCc1ccccc1 + ClCl ⇌ N#CCCC=CCc1cccc(Cl)c1 + Cl: -30.1